## Calculated proton affinities (isolated molecules, 298.15 K, from a machine-learned potential, ±0.02 eV)

### c1ccc(-c2cncs2)cc1

ion formed	atom	proton affinity (eV)
c1ccc(-c2c[nH+]cs2)cc1	N	9.579

### c1csc(-c2cncs2)c1

ion formed	atom	proton affinity (eV)
c1csc(-c2c[nH+]cs2)c1	N	9.526